**Computed conformers (isolated molecules, atoms numbered as in the SMILES, hydrogens last, ±0.1 kcal/mol)**

**C[Si](C)(C)[C@H]1C(=O)N[C@H]1CF**

| conformer | shape | ΔE (kcal/mol) |
| --- | --- | --- |
| 1 | C1-Si2-C5-C6 -38°; N8-C9-C10-F11 -68° | 0.00 |
| 2 | C1-Si2-C5-C6 -39°; N8-C9-C10-F11 -179° | 0.83 |

**C[Si](C)(C)[C@H]1C(=O)N[C@@H]1CF**

| conformer | shape | ΔE (kcal/mol) |
| --- | --- | --- |
| 1 | C1-Si2-C5-C6 -46°; N8-C9-C10-F11 70° | 0.00 |
| 2 | C1-Si2-C5-C6 -47°; N8-C9-C10-F11 -173° | 0.77 |

**C#C[C@](N)(C#N)CCN**

| conformer | shape | ΔE (kcal/mol) |
| --- | --- | --- |
| 1 | C2-C3-N4-H11 -51°; C2-C3-C7-C8 -54°; C3-C7-C8-N9 -64°; C7-C8-N9-H17 175°; hydrogen bond N4-H···N9 2.14 Å | 0.00 |
| 2 | C2-C3-N4-H11 -169°; C2-C3-C7-C8 -161°; C3-C7-C8-N9 -45°; C7-C8-N9-H17 -178° | 0.67 |
| 3 | C2-C3-N4-H11 -55°; C2-C3-C7-C8 58°; C3-C7-C8-N9 180°; C7-C8-N9-H17 173° | 1.72 |
| 4 | C2-C3-N4-H11 -175°; C2-C3-C7-C8 61°; C3-C7-C8-N9 -180°; C7-C8-N9-H17 -60° | 1.78 |
| 5 | C2-C3-N4-H11 -176°; C2-C3-C7-C8 63°; C3-C7-C8-N9 85°; C7-C8-N9-H17 169° | 1.92 |

**C=C[C@@H]1CC[C@H](c2ccccc2)CC1**

| conformer | shape | ΔE (kcal/mol) |
| --- | --- | --- |
| 1 | C1-C2-C3-C4 -10°; C5-C6-C7-C8 -63°; C2 on C3 axial; C7 on C6 equatorial | 0.00 |
| 2 | C1-C2-C3-C4 -119°; C5-C6-C7-C8 117°; C2 on C3 axial; C7 on C6 equatorial | 0.12 |
| 3 | C1-C2-C3-C4 -119°; C5-C6-C7-C8 -178°; C2 on C3 equatorial; C7 on C6 axial | 0.99 |
| 4 | C1-C2-C3-C4 -118°; C5-C6-C7-C8 -64°; C2 on C3 equatorial; C7 on C6 axial | 2.51 |
| 5 | C1-C2-C3-C4 122°; C5-C6-C7-C8 120°; C2 on C3 equatorial; C7 on C6 axial | 2.72 |

**C=C[C@@H]1CC[C@@H](c2ccccc2)CC1**

| conformer | shape | ΔE (kcal/mol) |
| --- | --- | --- |
| 1 | C1-C2-C3-C4 -118°; C5-C6-C7-C8 -118°; C2 on C3 equatorial; C7 on C6 equatorial | 0.00 |
| 2 | C1-C2-C3-C4 4°; C5-C6-C7-C8 -118°; C2 on C3 equatorial; C7 on C6 equatorial | 0.36 |
| 3 | C1-C2-C3-C4 -117°; C5-C6-C7-C8 -111° | 7.24 |
| 4 | C1-C2-C3-C4 -2°; C5-C6-C7-C8 -115° | 7.64 |

**O=[N+]([O-])Cc1cc(/C=N/O)c[nH]1**

| conformer | shape | ΔE (kcal/mol) |
| --- | --- | --- |
| 1 | O1-N2-C4-C5 -118°; N2-C4-C5-C6 123°; C6-C7-C8-N9 0°; C8-N9-O10-H17 180° | 0.00 |
| 2 | O1-N2-C4-C5 -117°; N2-C4-C5-C6 123°; C6-C7-C8-N9 180°; C8-N9-O10-H17 180° | 0.87 |